Enthalpies of homolysis, calculated (isolated molecules, 298.15 K, ±2 kJ/mol)

NC(=O)c1c[nH]c(C2CC2)n1:

bond: radicals formed | enthalpy of homolysis (kJ/mol)
N-H: NC(=O)C1=C[N]C(C2CC2)=N1 + hydrogen atom ([H]) | 383.9
C-H: NC(=O)c1c[nH]c([C]2CC2)n1 + hydrogen atom ([H]) | 418.1
C-N: amino radical ([NH2]) + O=[C]c1c[nH]c(C2CC2)n1 | 430.6
C-H: NC(=O)c1c[nH]c(C2[CH]C2)n1 + hydrogen atom ([H]) | 455.7
C-C: N[C]=O + [c]1c[nH]c(C2CC2)n1 | 463.2
N-H: [NH]C(=O)c1c[nH]c(C2CC2)n1 + hydrogen atom ([H]) | 481.9
C-C: NC(=O)c1c[nH][c]n1 + [CH]1CC1 | 502.9
C-H: NC(=O)c1[c][nH]c(C2CC2)n1 + hydrogen atom ([H]) | 510.8

C[Si](C)(C)C1C=C1C=O:

C-H: C[Si](C)(C)[C]1C=C1C=O + hydrogen atom ([H]) | 332.5
C-Si: C[Si](C)C + O=CC1=C[CH]1 | 332.9
C-H: C[Si](C)(C)C1C=C1[C]=O + hydrogen atom ([H]) | 344.5
C-Si: methyl radical ([CH3]) + C[Si](C)C1C=C1C=O | 385.4
C-C: C[Si](C)(C)C1[C]=C1 + formyl radical ([CH]=O) | 391.2
C-H: [CH2][Si](C)(C)C1C=C1C=O + hydrogen atom ([H]) | 423.3
C-H: C[Si](C)(C)C1[C]=C1C=O + hydrogen atom ([H]) | 447.8

C#Cc1ccc(N(C)C)nn1:

C-N: C#Cc1ccc([N]C)nn1 + methyl radical ([CH3]) | 313.3
C-H: C#Cc1ccc(N([CH2])C)nn1 + hydrogen atom ([H]) | 378.7
C-N: C#Cc1cc[c]nn1 + C[N]C | 412.0
C-H: C#Cc1c[c]c(N(C)C)nn1 + hydrogen atom ([H]) | 455.9
C-H: C#Cc1[c]cc(N(C)C)nn1 + hydrogen atom ([H]) | 467.2
C-H: [C]#Cc1ccc(N(C)C)nn1 + hydrogen atom ([H]) | 544.2
C-C: [C]#C + CN(C)c1cc[c]nn1 | 566.7

COc1ccc(CC(=O)C(=O)CCCl)cc1:

C-O: methyl radical ([CH3]) + [O]c1ccc(CC(=O)C(=O)CCCl)cc1 | 271.8
C-C: [CH2]c1ccc(OC)cc1 + O=[C]C(=O)CCCl | 304.7
C-C: COc1ccc(C[C]=O)cc1 + O=[C]CCCl | 314.3
C-H: COc1ccc([CH]C(=O)C(=O)CCCl)cc1 + hydrogen atom ([H]) | 335.8
C-C: [CH2]C(=O)C(=O)Cc1ccc(OC)cc1 + [CH2]Cl | 340.7
C-C: COc1ccc(CC(=O)[C]=O)cc1 + [CH2]CCl | 347.0
C-Cl: [CH2]CC(=O)C(=O)Cc1ccc(OC)cc1 + chlorine atom ([Cl]) | 353.0
C-H: COc1ccc(CC(=O)C(=O)[CH]CCl)cc1 + hydrogen atom ([H]) | 385.0
C-C: COc1cc[c]cc1 + [CH2]C(=O)C(=O)CCCl | 406.9
C-H: [CH2]Oc1ccc(CC(=O)C(=O)CCCl)cc1 + hydrogen atom ([H]) | 408.4
C-H: COc1ccc(CC(=O)C(=O)C[CH]Cl)cc1 + hydrogen atom ([H]) | 410.4
C-O: methoxy radical (C[O]) + O=C(CCCl)C(=O)Cc1cc[c]cc1 | 427.6
C-H: COc1[c]cc(CC(=O)C(=O)CCCl)cc1 + hydrogen atom ([H]) | 472.7
C-H: COc1c[c]c(CC(=O)C(=O)CCCl)cc1 + hydrogen atom ([H]) | 474.3